# Cube of single atoms of H, O and Si, Si7H6O6, computed

Start (Å):
Si -0.07 0.07 -0.13
O 1.41 -0.01 -0.00
H 2.79 0.03 0.11
Si 2.96 1.22 -0.03
O 2.95 2.66 0.06
H 1.86 3.05 0.10
Si 0.43 2.98 -0.02
O -0.02 1.99 -0.11
H 0.07 0.09 2.22
Si 2.07 0.04 3.14
O 3.00 0.46 3.01
H 2.98 1.86 2.97
Si 2.71 2.96 3.01
O 1.16 2.96 3.01
H 0.02 2.85 3.10
Si -0.07 1.48 2.97
O 2.95 -0.01 1.47
H 2.90 3.06 1.52
Si 0.12 3.02 1.47

Relaxed: Si7H6O6
Energy released: 1713 kcal/mol, ±2%

Heated to 2200 K, 1.5 ps at each temperature: Si7H4O5 and H2O (water)

# Cube of single atoms of Mg and O, Mg9O10

Start (Å):
O (0.01, -0.05, 0.05); O (2.06, 0.01, -0.06); O (3.96, 0.12, 0.12); O (4.40, 1.85, -0.08); Mg (4.38, 3.93, 0.03); Mg (2.70, 4.29, -0.02); Mg (0.70, 4.20, -0.06); Mg (-0.03, 2.92, 0.05); O (-0.03, -0.08, 3.12); Mg (2.88, 0.00, 4.26); Mg (4.31, 0.61, 4.33); O (4.29, 2.81, 4.45); O (3.82, 4.28, 4.28); Mg (1.75, 4.37, 4.18); O (0.11, 3.99, 4.38); Mg (-0.01, 2.00, 4.29); O (4.39, -0.06, 2.22); O (4.31, 4.36, 2.11); Mg (-0.04, 4.34, 2.05)

Relaxed: Mg9O10
Energy released: 1404 kcal/mol, ±2%

Relaxed positions (Å):
O (-1.77, -0.70, 1.54); O (-0.66, -0.95, 0.84); O (5.74, 2.08, 1.35); O (5.89, 2.52, 0.09); Mg (5.10, 4.13, 1.01); Mg (5.02, 6.98, 2.74); Mg (1.81, 2.67, 0.47); Mg (-1.43, 0.67, 2.99); O (0.38, 0.31, 3.38); Mg (1.00, -0.17, 1.65); Mg (3.84, 1.65, 2.00); O (3.34, 2.08, 3.79); O (3.29, 3.56, 1.35); Mg (2.75, 3.82, 3.19); O (0.92, 3.53, 3.61); Mg (1.50, 1.69, 4.05); O (2.37, 0.90, 1.02); O (5.67, 5.74, 1.64); Mg (-0.82, 3.42, 2.98)

# Pair of linked rings of single atoms of N, N24

Start (Å):
N (2.48, -0.06, -0.05); N (2.07, 1.28, 0.06); N (1.24, 2.22, 0.12); N (-0.11, 2.46, -0.02); N (-1.29, 2.32, -0.04); N (-2.08, 1.18, -0.05); N (-2.36, 0.04, -0.12); N (-2.14, -1.13, 0.03); N (-1.35, -2.17, 0.11); N (0.06, -2.48, 0.06); N (1.25, -2.09, 0.07); N (2.16, -1.17, 0.00); N (5.14, 0.00, 0.00); N (4.74, -0.01, 1.24); N (3.80, -0.01, 1.99); N (2.56, -0.01, 2.33); N (1.35, 0.07, 2.17); N (0.31, -0.01, 1.28); N (0.12, 0.11, -0.01); N (0.43, 0.01, -1.28); N (1.18, 0.00, -2.18); N (2.61, -0.05, -2.45); N (3.77, -0.05, -2.06); N (4.65, 0.09, -1.16)

Relaxed: 4 N3 and 6 N2 (nitrogen)
Energy released: 43.6 eV, ±2%

Relaxed positions (Å):
N (2.96, 2.93, -0.82); N (3.87, 2.32, -0.85); N (0.76, 4.41, 1.20); N (0.18, 3.83, 0.36); N (-0.40, 3.23, -0.48); N (-4.23, 0.09, 0.76); N (-3.78, -0.91, 0.83); N (-3.23, -4.17, 1.13); N (-2.29, -3.68, 0.61); N (-1.35, -3.19, 0.10); N (1.67, -2.04, -0.03); N (2.10, -3.05, 0.03); N (7.12, 0.30, -1.55); N (5.04, -0.40, 1.14); N (4.04, -0.26, 1.56); N (0.86, -0.77, 2.89); N (0.93, 0.17, 2.19); N (1.00, 1.11, 1.48); N (-1.01, -0.00, -0.60); N (-0.11, 0.28, -1.31); N (0.78, 0.56, -2.01); N (4.08, -0.37, -3.23); N (3.84, -0.84, -2.27); N (7.80, 1.00, -1.05)

Heated to 2200 K, 1.5 ps at each temperature: 2 N3 and 9 N2 (nitrogen)

# Stick-man of single atoms of Al, Cl and H, Al12H5Cl3

Start (Å):
Al (1.86, -0.02, 0.02); Al (0.85, 1.64, 0.02); Al (-0.87, 1.67, -0.02); Al (-1.85, -0.00, -0.05); Al (-0.94, -1.56, -0.02); Al (1.01, -1.62, -0.01); Cl (-0.06, -3.68, 0.03); Cl (-0.09, -5.68, -0.05); Cl (0.05, -7.45, 0.03); H (-4.33, -1.11, -0.10); H (-2.81, -1.99, -0.10); H (-1.40, -2.86, -0.02); H (3.00, -1.69, -0.02); H (4.33, -0.63, 0.02); Al (-3.13, -12.35, -0.02); Al (-2.23, -10.95, 0.03); Al (-1.35, -9.68, 0.01); Al (1.23, -9.46, -0.05); Al (2.21, -11.04, -0.05); Al (3.14, -12.39, 0.13)

Relaxed: Al6HCl, Al6Cl2 and 2 H2 (hydrogen)
Energy released: 66.0 eV, ±2%

Heated to 2200 K, 1.5 ps at each temperature: Al12HCl3 and 2 H2 (hydrogen)